Reaction enthalpies from bond strengths (calculated, isolated molecules, 298.15 K, bond dissociation enthalpies in kcal/mol, from a machine-learned potential, ±0.6 kcal/mol)

C#Cc1ccc2ccc(N)cc2n1 + CCl (chloromethane) -> C (methane) + C#Cc1nc2cc(N)ccc2cc1Cl; broken H-C in C#Cc1ccc2ccc(N)cc2n1 114.2, C-Cl in CCl (chloromethane) 83.6; formed H-C in C (methane) 104.7, C-Cl in C#Cc1nc2cc(N)ccc2cc1Cl 96.4; ΔH 197.8 - 201.1 = -3.3 kcal/mol

C#Cc1ccc2ccc(OC(C)=O)cc2n1 + CCl (chloromethane) -> C#Cc1ccc2ccc(OC)cc2n1 + CC(=O)Cl (acetyl chloride); broken O-C in C#Cc1ccc2ccc(OC(C)=O)cc2n1 76.0, C-Cl in CCl (chloromethane) 83.6; formed O-C in C#Cc1ccc2ccc(OC)cc2n1 66.4, C-Cl in CC(=O)Cl (acetyl chloride) 84.2; ΔH 159.6 - 150.6 = 9.0 kcal/mol

C#Cc1ccc2ccc([N+](=O)[O-])cc2n1 + N (ammonia) -> N[N+](=O)[O-] + C#Cc1ccc2ccccc2n1; broken N-C in C#Cc1ccc2ccc([N+](=O)[O-])cc2n1 72.5, N-H in N (ammonia) 107.2; formed N-N in N[N+](=O)[O-] 51.5, C-H in C#Cc1ccc2ccccc2n1 112.8; ΔH 179.7 - 164.3 = 15.4 kcal/mol